## Reaction thermochemistry (calculated, gas phase, 298.15 K, machine-learned potential, ±3 kJ/mol)

{"reaction": "CSC1(Cl)CCCC1N + Cl → CSC1CCCC1N + ClCl", "type": "reverse of the chlorination of a saturated carbon", "reaction_enthalpy_kj_per_mol": 136}
{"reaction": "CSC1CCC(Cl)C1N + Cl → CSC1CCCC1N + ClCl", "type": "reverse of the chlorination of a saturated carbon", "reaction_enthalpy_kj_per_mol": 133}
{"reaction": "CS(=O)C1CCCC1N + O → CSC1CCCC1N + OO", "type": "reverse of the oxidation of the sulfur atom with hydrogen peroxide", "reaction_enthalpy_kj_per_mol": 227}
{"reaction": "CC(=O)NC1CCCC1S(C)=O + O → CSC1CCCC1NC(C)=O + OO", "type": "reverse of the oxidation of the sulfur atom with hydrogen peroxide", "reaction_enthalpy_kj_per_mol": 225}
{"reaction": "CC + CSC1CCCC1NC=O → CSC1CCCC1NC(C)=O + C", "type": "reverse of the exchange of groups with methane", "reaction_enthalpy_kj_per_mol": -42}
{"reaction": "CC(=O)O + CSC1CCCC1N → CSC1CCCC1NC(C)=O + O", "type": "reverse of the hydrolysis of the C(=O)-N bond", "reaction_enthalpy_kj_per_mol": -26}
{"reaction": "CSC1C(Cl)CCC1NC(C)=O + Cl → CSC1CCCC1NC(C)=O + ClCl", "type": "reverse of the chlorination of a saturated carbon", "reaction_enthalpy_kj_per_mol": 124}
{"reaction": "CSC1CCC(Cl)C1NC(C)=O + Cl → CSC1CCCC1NC(C)=O + ClCl", "type": "reverse of the chlorination of a saturated carbon", "reaction_enthalpy_kj_per_mol": 131}